**Enthalpies of isomers (calculated, isolated molecules, 298.15 K)**

C19H33N3O2 (±1.4 kJ/mol)

isomer,relative enthalpy (kJ/mol)
CC(=O)[C@H]1CN[C@@H]2C[C@](C)(C(=O)N[C@H]3CCCCN3)CCC[C@@H]2C1,34
CC(=O)[C@H]1CN[C@H]2C[C@@](C)(C(=O)N[C@H]3CCCCN3)CCC[C@@H]2C1,32
CC(=O)[C@H]1CN[C@@H]2C[C@](C)(C(=O)N[C@@H]3CCCCN3)CCC[C@H]2C1,21
CC(=O)[C@H]1CN[C@@H]2C[C@](C)(C(=O)N[C@H]3CCCCN3)CCC[C@H]2C1,0

C7H9NO2 (±0.8 kJ/mol)

isomer,relative enthalpy (kJ/mol)
C#C[C@H]1CCC[C@H]1[N+](=O)[O-],4
C#C[C@H]1CCC[C@@H]1[N+](=O)[O-],0

C4H7N3OS (±1.7 kJ/mol)

isomer,relative enthalpy (kJ/mol)
[N-]=[N+]=N[C@H]1C[C@H](S)CO1,193
COc1cnsc1NN,188
CCOc1nnc(N)s1,77
N#CCNC(=O)[C@H](N)S,0

C8H13NOSi (±2 kJ/mol)

isomer,relative enthalpy (kJ/mol)
C=Cc1nc([Si](C)(C)C)co1,161
C[Si](C)(C)Oc1cccnc1,0

C19H26N2O3 (±4 kJ/mol)

isomer,relative enthalpy (kJ/mol)
CO[C@H]1C[C@H]2NC[C@]3(C#N)[C@@H](C#C[C@@H]4CCCOCC4)C[C@]23CO1,381
O=[N+]([O-])c1ccccc1/N=C/[C@H]1CCCC[C@@H]1OC1CCCCC1,310
CCNC[C@H]1COCC[C@H]1[C@H](O)c1cccc2c(NO)cccc12,220
CC(C)c1ccc(NC(=O)[C@H]2CC[C@@H]3CCC[C@H]3C2)c([N+](=O)[O-])c1,183
O=C(Cc1cccnn1)[C@H]1CC[C@H]2C[C@@H]3OCCC[C@@H]3OC[C@H]2C1,176
CO[C@H](C)Oc1ccc(Cc2noc(CC3CCCCC3)n2)cc1,137
O=C(c1ccccc1)[C@H]1CCCC[C@H]1O[C@@]12CCO[C@@H]1NCNC2,98
COC(=O)c1ccc(NC(=O)[C@H]2CCCC[C@]34CCC[C@H]3C[C@H]24)[nH]1,0

C7H15OPS (±1.9 kJ/mol)

isomer,relative enthalpy (kJ/mol)
CSC[P@](C)[C@@H]1CCOC1,89
CCCC(=S)OCP(C)C,65
CCCOC(=S)CP(C)C,47
CP(C)[C@H]1SCC[C@@H]1CO,26
CP(C)[C@H]1SCCC[C@@H]1O,11
CCCC(=O)SCP(C)C,0